# Proton affinities (calculated, isolated molecules, 298.15 K, ±2 kJ/mol)

## CCN1CCC(Br)C1

ion formed: atom | proton affinity (kJ/mol)
- CC[NH+]1CCC(Br)C1: N | 963

## CCN1CCC(C#N)C1

- CC[NH+]1CCC(C#N)C1: N | 934
- CCN1CCC(C#[NH+])C1: N | 811

## CCN1CCC(C(=O)O)C1

- CC[NH+]1CCC(C(=O)O)C1: N | 980

## CCN1CCC(C(=O)OC)C1

- CC[NH+]1CCC(C(=O)OC)C1: N | 994

## CCN1CCC(C(C)=O)C1

- CC[NH+]1CCC(C(C)=O)C1: N | 995

## CCN1CCC(C)C1

- CC[NH+]1CCC(C)C1: N | 978